Calculated isomers of C5H10O2S2 (isolated molecules, 298.15 K, from a machine-learned potential, ±1.7 kJ/mol)

isomer: enthalpy above the lowest of these (kJ/mol)
CSCC(=O)SCCO: 39
C[S@](=O)C[C@H](S)CC=O: 126
C[C@H](CS)OC(=O)CS: 0
CSCSCOC(C)=O: 18
CS[C@H](CS)OC(C)=O: 6
CSCOC(=O)CSC: 28